Computed bond lengths and angles (gas phase, atoms numbered as in the SMILES, hydrogens last)

**C#CC/C=N\CC(=O)OC**

bond: length (Å)
- C1#C2: 1.205
- C2-C3: 1.461
- C3-C4: 1.512
- C4=N5: 1.269
- N5-C6: 1.448
- C6-C7: 1.514
- C7=O8: 1.203
- C7-O9: 1.339
- O9-C10: 1.433
- C1-H11: 1.061
- C3-H12: 1.092
- C3-H13: 1.088
- C4-H14: 1.088
- C6-H15: 1.086
- C6-H16: 1.096
- C10-H17: 1.083
- C10-H18: 1.087
- C10-H19: 1.086

angle: value (degrees)
- C1-C2-C3: 178.3
- C2-C3-C4: 111.0
- C3-C4-N5: 129.0
- C4-N5-C6: 119.5
- N5-C6-C7: 112.4
- C6-C7-O8: 125.3
- C6-C7-O9: 110.6
- O8-C7-O9: 124.0
- C7-O9-C10: 114.5

**N[C@@](O)(Br)Cc1ccncc1**

bond: length (Å)
- N1-C2: 1.388
- C2-O3: 1.375
- C2-Br4: 2.096
- C2-C5: 1.527
- C5-C6: 1.502
- C6:C7: 1.393
- C7:C8: 1.390
- C8:N9: 1.335
- N9:C10: 1.335
- C10:C11: 1.390
- C11:C6: 1.392
- N1-H12: 1.009
- N1-H13: 1.009
- O3-H14: 0.961
- C5-H15: 1.088
- C5-H16: 1.092
- C7-H17: 1.082
- C8-H18: 1.082
- C10-H19: 1.082
- C11-H20: 1.080

angle: value (degrees)
- N1-C2-O3: 107.8
- N1-C2-Br4: 111.9
- N1-C2-C5: 113.3
- O3-C2-Br4: 105.1
- O3-C2-C5: 113.0
- Br4-C2-C5: 105.5
- C2-C5-C6: 114.9
- C5-C6-C7: 120.8
- C5-C6-C11: 122.0
- C7-C6-C11: 117.3
- C6-C7-C8: 119.3
- C7-C8-N9: 123.8
- C8-N9-C10: 116.6
- N9-C10-C11: 124.0

**NC(=O)[C@@H](Cl)CCO**

bond: length (Å)
- N1-C2: 1.344
- C2=O3: 1.222
- C2-C4: 1.521
- C4-Cl5: 1.793
- C4-C6: 1.528
- C6-C7: 1.526
- C7-O8: 1.412
- N1-H9: 1.003
- N1-H10: 1.004
- C4-H11: 1.085
- C6-H12: 1.092
- C6-H13: 1.089
- C7-H14: 1.092
- C7-H15: 1.089
- O8-H16: 0.965

angle: value (degrees)
- N1-C2-O3: 123.4
- N1-C2-C4: 118.1
- O3-C2-C4: 118.4
- C2-C4-Cl5: 112.8
- C2-C4-C6: 112.2
- Cl5-C4-C6: 109.3
- C4-C6-C7: 113.1
- C6-C7-O8: 112.7

**CC(=O)N[C@@H](C=O)NC(=O)c1ccccc1**

bond: length (Å)
- C1-C2: 1.504
- C2=O3: 1.218
- C2-N4: 1.368
- N4-C5: 1.441
- C5-C6: 1.521
- C6=O7: 1.205
- C5-N8: 1.436
- N8-C9: 1.356
- C9=O10: 1.226
- C9-C11: 1.492
- C11:C12: 1.395
- C12:C13: 1.390
- C13:C14: 1.390
- C14:C15: 1.392
- C15:C16: 1.388
- C16:C11: 1.394
- C1-H17: 1.085
- C1-H18: 1.088
- C1-H19: 1.090
- N4-H20: 1.007
- C5-H21: 1.095
- C6-H22: 1.098
- N8-H23: 1.008
- C12-H24: 1.081
- C13-H25: 1.080
- C14-H26: 1.081
- C15-H27: 1.081
- C16-H28: 1.080

angle: value (degrees)
- C1-C2-O3: 123.4
- C1-C2-N4: 115.7
- O3-C2-N4: 120.9
- C2-N4-C5: 118.9
- N4-C5-C6: 111.5
- N4-C5-N8: 113.7
- C6-C5-N8: 108.6
- C5-C6-O7: 121.8
- C5-N8-C9: 118.9
- N8-C9-O10: 120.9
- N8-C9-C11: 116.9
- O10-C9-C11: 122.2
- C9-C11-C12: 122.8
- C9-C11-C16: 117.5